Enthalpies of homolysis of difluoromethylcyclopropane (FC(F)C1CC1) (calculated, gas phase, 298.15 K, from a machine-learned potential, ±0.018 eV)

| bond | radicals formed | enthalpy of homolysis (eV) |
| --- | --- | --- |
| C-F | fluorine atom ([F]) + F[CH]C1CC1 | 5.183 |
| C-C | F[CH]F + [CH]1CC1 | 4.538 |
| C-H | F[C](F)C1CC1 + hydrogen atom ([H]) | 4.349 |
| C-H | FC(F)[C]1CC1 + hydrogen atom ([H]) | 4.743 |
| C-H | FC(F)C1[CH]C1 + hydrogen atom ([H]) | 4.744 |